# Torsional energies of N#C[C@@H]1CC[C@@H]1C1CCC1 (calculated, isolated molecules, the rest relaxed at each angle, atoms numbered as in the SMILES, hydrogens last, ±0.1 kcal/mol)

C5-C6-C7-C8 angle (degrees)  torsional energy (kcal/mol)
-150                         3.7
-120                         7.4
-90                          6.4
-60                          2.2
-30                          0.6
0                            3.8
30                           3.7
60                           0.6
90                           0.8
120                          5.2
150                          6.4
180                          2.1